Reaction enthalpies from bond strengths (calculated, gas phase, 298.15 K, bond dissociation enthalpies in kJ/mol, from a machine-learned potential, ±1.8 kJ/mol):

[C-]#[N+]C[N+](=O)[O-] + hydrogen chloride, Cl -> [C-]#[N+]C(Cl)[N+](=O)[O-] + hydrogen, [H][H]
Broken: C-H in [C-]#[N+]C[N+](=O)[O-] 382, Cl-H in hydrogen chloride, Cl 431
Formed: C-Cl in [C-]#[N+]C(Cl)[N+](=O)[O-] 285, H-H in hydrogen, [H][H] 435
ΔH = 813 - 720 = 93 kJ/mol

C#CC[SiH2]C + hydrogen chloride, Cl -> chloroacetylene, C#CCl + C[SiH2]C
Broken: C-C in C#CC[SiH2]C 521, Cl-H in hydrogen chloride, Cl 431
Formed: C-Cl in chloroacetylene, C#CCl 459, C-H in C[SiH2]C 424
ΔH = 952 - 883 = 69 kJ/mol